Computed positions (Å) and forces (eV/Å, ±0.009), distorted molecules. Atoms in the order of the SMILES, hydrogens last

C#CCC[C@H](O)[C@H]1CO1:

Energy above the relaxed shape: 7.564 eV

atom x y z Fx Fy Fz
C1 0.280 1.883 3.031 1.396 1.472 -3.774
C2 0.600 2.014 1.776 -1.997 -0.537 5.980
C3 0.722 2.056 0.298 2.079 -20.683 6.344
C4 -0.350 1.030 -0.378 13.657 -3.912 0.433
C5 0.025 -0.433 0.123 -0.503 -0.382 -8.737
O6 1.253 -0.817 -0.572 1.445 -1.948 0.705
C7 -0.923 -1.441 -0.551 -0.503 -0.710 -1.029
C8 -0.566 -2.075 -2.021 -5.512 0.011 7.563
O9 -0.224 -2.846 -0.690 -2.768 2.601 -2.145
H10 0.145 2.113 4.156 0.338 -0.750 -2.688
H11 0.772 2.859 0.078 0.409 17.920 -5.834
H12 1.921 1.579 0.117 -3.518 1.210 0.156
H13 0.115 1.012 -1.358 -0.966 -0.145 -0.623
H14 -1.163 1.416 -0.302 -10.073 3.713 0.931
H15 0.102 -0.743 1.033 0.320 -0.560 6.074
H16 1.332 -1.918 -0.587 -0.895 4.323 0.455
H17 -2.057 -1.208 -0.100 2.612 -1.850 -1.528
H18 0.130 -1.649 -2.553 4.276 1.769 -2.261
H19 -1.542 -2.128 -2.494 0.201 -1.539 -0.023

C[Si](C)(C)/C(O)=C/C(=O)CC(F)F:

Energy above the relaxed shape: 0.539 eV

atom x y z Fx Fy Fz
C1 -2.392 -2.245 1.019 0.352 0.951 -2.102
Si2 -0.765 -1.379 1.385 -0.692 -0.252 0.243
C3 0.518 -2.592 1.958 -0.579 0.225 0.823
C4 -1.023 0.010 2.613 -0.738 0.496 -0.788
C5 -0.160 -0.631 -0.229 0.768 -1.461 -1.391
O6 0.103 -1.591 -1.224 -0.929 1.062 2.335
C7 0.104 0.686 -0.420 0.544 -0.304 -2.874
C8 0.570 1.208 -1.748 -0.447 -5.159 0.204
O9 0.773 0.367 -2.685 -0.204 2.038 1.289
C10 0.771 2.604 -1.955 0.569 2.923 -0.011
C11 2.103 2.892 -2.640 0.242 0.448 1.172
F12 2.213 4.215 -2.948 -0.107 -0.282 0.284
F13 3.126 2.600 -1.737 -0.869 0.190 -0.975
H14 -2.261 -2.977 0.205 0.131 0.211 0.258
H15 -3.159 -1.539 0.635 0.452 -0.247 0.340
H16 -2.800 -2.763 1.827 -0.600 -0.757 1.500
H17 1.453 -2.081 2.133 0.349 0.055 0.185
H18 0.673 -3.344 1.226 0.212 -0.630 -0.841
H19 0.199 -3.124 2.869 0.146 0.378 -0.169
H20 -1.773 0.746 2.218 0.540 -0.639 0.311
H21 -1.409 -0.372 3.554 0.086 0.007 0.119
H22 -0.105 0.561 2.772 0.232 0.073 0.247
H23 0.371 -1.072 -1.994 0.368 0.383 -0.698
H24 -0.099 1.381 0.320 -0.327 1.095 1.410
H25 -0.031 2.988 -2.591 0.086 -0.023 -0.050
H26 0.726 3.166 -1.002 0.122 -0.240 -0.528
H27 2.235 2.347 -3.550 0.296 -0.542 -0.290